Conformers (calculated, gas phase, atoms numbered as in the SMILES, hydrogens last, ±0.4 kJ/mol)

**OCCCOCOCB(O)O**

conformer,shape,relative energy (kJ/mol)
1,H12-O1-C2-C3 178°; O1-C2-C3-C4 61°; C2-C3-C4-O5 177°; C3-C4-O5-C6 176°; C4-O5-C6-O7 -68°; hydrogen bond O11-H···O7 2.15 Å,0.0
2,H12-O1-C2-C3 69°; O1-C2-C3-C4 59°; C2-C3-C4-O5 64°; C3-C4-O5-C6 -169°; C4-O5-C6-O7 65°; hydrogen bond O11-H···O7 2.20 Å,6.4
3,H12-O1-C2-C3 68°; O1-C2-C3-C4 177°; C2-C3-C4-O5 66°; C3-C4-O5-C6 -178°; C4-O5-C6-O7 67°; hydrogen bond O11-H···O7 2.23 Å,8.6
4,H12-O1-C2-C3 -86°; O1-C2-C3-C4 54°; C2-C3-C4-O5 55°; C3-C4-O5-C6 178°; C4-O5-C6-O7 -178°; hydrogen bond O11-H···O5 1.83 Å,17.8
5,H12-O1-C2-C3 69°; O1-C2-C3-C4 61°; C2-C3-C4-O5 64°; C3-C4-O5-C6 -170°; C4-O5-C6-O7 -70°; hydrogen bond O11-H···O7 2.14 Å,17.8

**CC(=O)CC(=O)CC(=O)[SiH3]**

conformer,shape,relative energy (kJ/mol)
1,C1-C2-C4-C5 178°; C2-C4-C5-O6 -98°; C4-C5-C7-C8 -41°; C5-C7-C8-O9 83°,0.0
2,C1-C2-C4-C5 -155°; C2-C4-C5-O6 -145°; C4-C5-C7-C8 45°; C5-C7-C8-O9 -19°,3.1
3,C1-C2-C4-C5 152°; C2-C4-C5-O6 152°; C4-C5-C7-C8 -47°; C5-C7-C8-O9 10°,3.1
4,C1-C2-C4-C5 149°; C2-C4-C5-O6 155°; C4-C5-C7-C8 -46°; C5-C7-C8-O9 0°,3.4
5,C1-C2-C4-C5 99°; C2-C4-C5-O6 -97°; C4-C5-C7-C8 74°; C5-C7-C8-O9 -1°,4.8

**CN(C)c1cccc(S(=O)(=O)NCC=O)c1**

conformer,shape,relative energy (kJ/mol)
1,C1-N2-C4-C5 15°; C7-C8-S9-O10 154°; C8-S9-N12-C13 59°; S9-N12-C13-C14 -100°; N12-C13-C14-O15 -9°,0.0
2,C1-N2-C4-C5 170°; C7-C8-S9-O10 -129°; C8-S9-N12-C13 -55°; S9-N12-C13-C14 118°; N12-C13-C14-O15 2°,1.6
3,C1-N2-C4-C5 -17°; C7-C8-S9-O10 168°; C8-S9-N12-C13 -60°; S9-N12-C13-C14 106°; N12-C13-C14-O15 7°,2.1
4,C1-N2-C4-C5 -166°; C7-C8-S9-O10 -19°; C8-S9-N12-C13 -86°; S9-N12-C13-C14 -149°; N12-C13-C14-O15 5°,5.5
5,C1-N2-C4-C5 16°; C7-C8-S9-O10 -37°; C8-S9-N12-C13 87°; S9-N12-C13-C14 152°; N12-C13-C14-O15 -5°,5.6

**C=CN[C@H](C(=O)O)[Si](C)(C)C**

conformer,shape,relative energy (kJ/mol)
1,C1-C2-N3-C4 -14°; C2-N3-C4-C5 -67°; N3-C4-C5-O6 -34°; C4-C5-O7-H17 176°; N3-C4-Si8-C9 50°,0.0
2,C1-C2-N3-C4 -16°; C2-N3-C4-C5 -138°; N3-C4-C5-O6 -9°; C4-C5-O7-H17 179°; N3-C4-Si8-C9 -44°; hydrogen bond N3-H···O6 2.17 Å,0.0
3,C1-C2-N3-C4 -16°; C2-N3-C4-C5 -137°; N3-C4-C5-O6 169°; C4-C5-O7-H17 -178°; N3-C4-Si8-C9 -169°,9.4
4,C1-C2-N3-C4 150°; C2-N3-C4-C5 -119°; N3-C4-C5-O6 -16°; C4-C5-O7-H17 177°; N3-C4-Si8-C9 60°,10.6

**C#Cc1csc(CN)n1**

conformer,shape,relative energy (kJ/mol)
1,S5-C6-C7-N8 179°; C6-C7-N8-H14 58°,0.0
2,S5-C6-C7-N8 -105°; C6-C7-N8-H14 -59°,3.6
3,S5-C6-C7-N8 -68°; C6-C7-N8-H14 -176°,10.1

**c1c[nH]c(CCC[C@H]2CNCC[C@H]3CCCC[C@H]32)c1**

conformer,shape,relative energy (kJ/mol)
1,N3-C4-C5-C6 -55°; C4-C5-C6-C7 -61°; C5-C6-C7-C8 162°; C6-C7-C8-C9 157°; C12 on C13 axial; C8 on C18 equatorial,0.0
2,N3-C4-C5-C6 139°; C4-C5-C6-C7 -67°; C5-C6-C7-C8 167°; C6-C7-C8-C9 155°; C12 on C13 axial; C8 on C18 equatorial,2.2
3,N3-C4-C5-C6 -68°; C4-C5-C6-C7 180°; C5-C6-C7-C8 172°; C6-C7-C8-C9 56°; C12 on C13 axial; C8 on C18 equatorial,4.9
4,N3-C4-C5-C6 -134°; C4-C5-C6-C7 65°; C5-C6-C7-C8 175°; C6-C7-C8-C9 58°; C12 on C13 axial; C8 on C18 equatorial,5.6
5,N3-C4-C5-C6 65°; C4-C5-C6-C7 49°; C5-C6-C7-C8 59°; C6-C7-C8-C9 73°; C12 on C13 axial; C8 on C18 equatorial,7.9